Conformers, calculated (isolated molecules, atoms numbered as in the SMILES, hydrogens last, ±0.004 eV)

**COCC(=O)O/N=C/c1ccc(OC)cc1**

conformer	shape	energy above the lowest (eV)
1	C1-O2-C3-C4 -76°; O2-C3-C4-O5 2°; C3-C4-O6-N7 1°; C4-O6-N7-C8 179°; N7-C8-C9-C10 179°	0.000
2	C1-O2-C3-C4 76°; O2-C3-C4-O5 -2°; C3-C4-O6-N7 0°; C4-O6-N7-C8 -179°; N7-C8-C9-C10 0°	0.009
3	C1-O2-C3-C4 74°; O2-C3-C4-O5 -2°; C3-C4-O6-N7 178°; C4-O6-N7-C8 176°; N7-C8-C9-C10 -179°	0.015
4	C1-O2-C3-C4 -74°; O2-C3-C4-O5 2°; C3-C4-O6-N7 -179°; C4-O6-N7-C8 -177°; N7-C8-C9-C10 0°	0.018

**COCC(=O)O/N=C\c1ccc(OC)cc1**

conformer	shape	energy above the lowest (eV)
1	C1-O2-C3-C4 -76°; O2-C3-C4-O5 2°; C3-C4-O6-N7 0°; C4-O6-N7-C8 178°; N7-C8-C9-C10 -179°	0.000
2	C1-O2-C3-C4 75°; O2-C3-C4-O5 -1°; C3-C4-O6-N7 -3°; C4-O6-N7-C8 177°; N7-C8-C9-C10 0°	0.010
3	C1-O2-C3-C4 74°; O2-C3-C4-O5 -163°; C3-C4-O6-N7 179°; C4-O6-N7-C8 176°; N7-C8-C9-C10 -173°	0.032
4	C1-O2-C3-C4 -74°; O2-C3-C4-O5 -1°; C3-C4-O6-N7 179°; C4-O6-N7-C8 179°; N7-C8-C9-C10 -178°	0.070

**CC(=O)N[C@@H]1CC[C@H](NC(C)=O)CC1**

conformer	shape	energy above the lowest (eV)
1	C1-C2-N4-C5 177°; C2-N4-C5-C6 -81°; C7-C8-N9-C10 -55°; C8-N9-C10-C11 178°; hydrogen bond N4-H···O12 2.01 Å	0.000
2	C1-C2-N4-C5 -179°; C2-N4-C5-C6 -77°; C7-C8-N9-C10 159°; C8-N9-C10-C11 -178°	0.032
3	C1-C2-N4-C5 9°; C2-N4-C5-C6 -153°; C7-C8-N9-C10 149°; C8-N9-C10-C11 -13°; N4 on C5 axial; N9 on C8 equatorial	0.067
4	C1-C2-N4-C5 -175°; C2-N4-C5-C6 -155°; C7-C8-N9-C10 160°; C8-N9-C10-C11 177°	0.088
5	C1-C2-N4-C5 -180°; C2-N4-C5-C6 -77°; C7-C8-N9-C10 77°; C8-N9-C10-C11 -179°	0.092